Bond dissociation enthalpies of CC(=O)Oc1nc2ccc(C(N)=O)cc2[nH]1 (calculated, isolated molecules, 298.15 K, ±3 kJ/mol)

| bond | radicals formed | bond dissociation enthalpy (kJ/mol) |
| --- | --- | --- |
| C-H | CC(=O)Oc1nc2[c]cc(C(N)=O)cc2[nH]1 + [H] | 481 |
| C-H | CC(=O)Oc1nc2ccc(C(N)=O)[c]c2[nH]1 + [H] | 472 |
| C-H | CC(=O)Oc1nc2c[c]c(C(N)=O)cc2[nH]1 + [H] | 465 |
| N-H | CC(=O)Oc1nc2ccc(C([NH])=O)cc2[nH]1 + [H] | 461 |
| C-O | CC([O])=O + NC(=O)c1ccc2n[c][nH]c2c1 | 445 |
| C-C | CC(=O)Oc1nc2cc[c]cc2[nH]1 + N[C]=O | 426 |
| N-H | CC(=O)OC1=Nc2ccc(C(N)=O)cc2[N]1 + [H] | 420 |
| C-H | [CH2]C(=O)Oc1nc2ccc(C(N)=O)cc2[nH]1 + [H] | 411 |
| C-N | CC(=O)Oc1nc2ccc([C]=O)cc2[nH]1 + [NH2] | 409 |
| C-C | [CH3] + NC(=O)c1ccc2nc(O[C]=O)[nH]c2c1 | 403 |
| C-O | C[C]=O + NC(=O)c1ccc2nc([O])[nH]c2c1 | 285 |